**Enthalpies of isomers of C6H9F3N2O2, computed (gas phase, 298.15 K, ±1 kJ/mol)**

isomer: enthalpy above the lowest of these (kJ/mol)
O=[N+]([O-])N[C@@H]1CCC[C@@H]1C(F)(F)F: 6.4
O=[N+]([O-])N[C@@H]1CCC[C@H]1C(F)(F)F: 0.0